Computed enthalpies of isomers of C10H18N2O2S (gas phase, 298.15 K, ±0.2 kcal/mol)

| isomer | enthalpy above the lowest of these (kcal/mol) |
| --- | --- |
| CN(C)[C@H]1SCC[C@@]2([N+](=O)[O-])CCC[C@H]12 | 0.5 |
| CN(C)[C@H]1SCC[C@]2([N+](=O)[O-])CCC[C@H]12 | 0.0 |
| CN(C)[C@H]1SCC[C@@]2([N+](=O)[O-])CCC[C@@H]12 | 1.4 |
| CN(C)[C@H]1SCC[C@]2([N+](=O)[O-])CCC[C@@H]12 | 7.5 |